**Bond strengths, computed (isolated molecules, 298.15 K, some bonds left out, ±2 kJ/mol)**

**NCOC(=O)C(N)F**

bond,radicals formed,bond dissociation enthalpy (kJ/mol)
C-N,amino radical ([NH2]) + [CH2]OC(=O)C(N)F,382
C-O,[CH2]N + NC(F)C([O])=O,378
C-O,NC[O] + NC(F)[C]=O,419
C-C,NCO[C]=O + N[CH]F,371
C-N,NCOC(=O)[CH]F + amino radical ([NH2]),371
C-F,N[CH]C(=O)OCN + fluorine atom ([F]),404
N-H,[NH]COC(=O)C(N)F + hydrogen atom ([H]),436
C-H,N[CH]OC(=O)C(N)F + hydrogen atom ([H]),406
C-H,NCOC(=O)[C](N)F + hydrogen atom ([H]),370
N-H,[NH]C(F)C(=O)OCN + hydrogen atom ([H]),445

**NCOC(=O)C(N)O**

bond,radicals formed,bond dissociation enthalpy (kJ/mol)
C-N,amino radical ([NH2]) + [CH2]OC(=O)C(N)O,383
C-O,NC[O] + NC(O)[C]=O,423
C-C,NCO[C]=O + N[CH]O,365
C-N,NCOC(=O)[CH]O + amino radical ([NH2]),317
C-O,N[CH]C(=O)OCN + hydroxyl radical ([OH]),330
N-H,[NH]COC(=O)C(N)O + hydrogen atom ([H]),434
C-H,N[CH]OC(=O)C(N)O + hydrogen atom ([H]),407
C-H,NCOC(=O)[C](N)O + hydrogen atom ([H]),329
N-H,[NH]C(O)C(=O)OCN + hydrogen atom ([H]),429
O-H,NCOC(=O)C(N)[O] + hydrogen atom ([H]),453

**NCOC(=O)C(N)[N+](=O)[O-]**

bond,radicals formed,bond dissociation enthalpy (kJ/mol)
C-N,amino radical ([NH2]) + [CH2]OC(=O)C(N)[N+](=O)[O-],385
C-O,[CH2]N + NC(C([O])=O)[N+](=O)[O-],385
C-O,NC[O] + NC([C]=O)[N+](=O)[O-],427
C-C,NCO[C]=O + N[CH][N+](=O)[O-],306
C-N,NCOC(=O)[CH][N+](=O)[O-] + amino radical ([NH2]),381
N-H,[NH]COC(=O)C(N)[N+](=O)[O-] + hydrogen atom ([H]),437
C-H,N[CH]OC(=O)C(N)[N+](=O)[O-] + hydrogen atom ([H]),409
C-H,NCOC(=O)[C](N)[N+](=O)[O-] + hydrogen atom ([H]),341
N-H,[NH]C(C(=O)OCN)[N+](=O)[O-] + hydrogen atom ([H]),441
C-N,N[CH]C(=O)OCN + O=[N+][O-],169

**C#Cc1c[nH]c(=O)nc1N**

bond,radicals formed,bond dissociation enthalpy (kJ/mol)
C-C,[C]#C + Nc1[c]c[nH]c(=O)n1,607
C-N,C#Cc1[c]nc(=O)[nH]c1 + amino radical ([NH2]),462
C-H,[C]#Cc1c[nH]c(=O)nc1N + hydrogen atom ([H]),521
C-H,C#Cc1[c][nH]c(=O)nc1N + hydrogen atom ([H]),474
N-H,C#CC1=C[N]C(=O)N=C1N + hydrogen atom ([H]),417
N-H,C#Cc1c[nH]c(=O)nc1[NH] + hydrogen atom ([H]),458

**C=C(C)c1c[nH]c(=O)nc1N**

bond,radicals formed,bond dissociation enthalpy (kJ/mol)
C-C,C=[C]c1c[nH]c(=O)nc1N + methyl radical ([CH3]),384
C-C,C=[C]C + Nc1[c]c[nH]c(=O)n1,483
C-N,C=C(C)c1[c]nc(=O)[nH]c1 + amino radical ([NH2]),436
C-H,[CH]=C(C)c1c[nH]c(=O)nc1N + hydrogen atom ([H]),468
C-H,[CH2]C(=C)c1c[nH]c(=O)nc1N + hydrogen atom ([H]),367
C-H,C=C(C)c1[c][nH]c(=O)nc1N + hydrogen atom ([H]),472
N-H,C=C(C)C1=C[N]C(=O)N=C1N + hydrogen atom ([H]),412
N-H,C=C(C)c1c[nH]c(=O)nc1[NH] + hydrogen atom ([H]),443

**CC#Cc1c[nH]c(=O)nc1N**

bond,radicals formed,bond dissociation enthalpy (kJ/mol)
C-C,methyl radical ([CH3]) + [C]#Cc1c[nH]c(=O)nc1N,491
C-C,[C]#CC + Nc1[c]c[nH]c(=O)n1,607
C-N,CC#Cc1[c]nc(=O)[nH]c1 + amino radical ([NH2]),461
C-H,[CH2]C#Cc1c[nH]c(=O)nc1N + hydrogen atom ([H]),369
C-H,CC#Cc1[c][nH]c(=O)nc1N + hydrogen atom ([H]),474
N-H,CC#CC1=C[N]C(=O)N=C1N + hydrogen atom ([H]),410
N-H,CC#Cc1c[nH]c(=O)nc1[NH] + hydrogen atom ([H]),457